## Calculated isomers (isolated molecules, 298.15 K)

### C4H5BrO2S (±0.4 kcal/mol)

{"isomer": "O=C1O[C@H](S)C[C@H]1Br", "delta_h_relative_to_the_lowest_isomer_listed_kcal_per_mol": 0.0}
{"isomer": "O=C(/C=C(\\O)Br)CS", "delta_h_relative_to_the_lowest_isomer_listed_kcal_per_mol": 10.3}
{"isomer": "CS(=O)(=O)C#CCBr", "delta_h_relative_to_the_lowest_isomer_listed_kcal_per_mol": 60.9}

### C6H11BN2O3 (±0.2 kcal/mol)

{"isomer": "CO/C(CCC#N)=N/CB(O)O", "delta_h_relative_to_the_lowest_isomer_listed_kcal_per_mol": 0.0}
{"isomer": "CO/C(CCC#N)=N\\CB(O)O", "delta_h_relative_to_the_lowest_isomer_listed_kcal_per_mol": 4.1}

### C12H11N3O2 (±0.3 kcal/mol)

{"isomer": "CC(=O)NCC(=O)/N=C/c1ccc(C#N)cc1", "delta_h_relative_to_the_lowest_isomer_listed_kcal_per_mol": 0.0}
{"isomer": "CC(=O)NCC(=O)/N=C\\c1ccc(C#N)cc1", "delta_h_relative_to_the_lowest_isomer_listed_kcal_per_mol": 1.9}

### C14H21O3P (±0.3 kcal/mol)

{"isomer": "COP(=O)(OC)[C@H]1CCC[C@@H]1Cc1ccccc1", "delta_h_relative_to_the_lowest_isomer_listed_kcal_per_mol": 0.0}
{"isomer": "COP(=O)(OC)[C@H]1CCC[C@H]1Cc1ccccc1", "delta_h_relative_to_the_lowest_isomer_listed_kcal_per_mol": 2.0}

### C9H10O4S2 (±0.2 kcal/mol)

{"isomer": "CS(=O)(=O)[C@H]1C(=O)OC[C@@H]1c1cccs1", "delta_h_relative_to_the_lowest_isomer_listed_kcal_per_mol": 0.0}
{"isomer": "CS(=O)(=O)[C@H]1C(=O)OC[C@H]1c1cccs1", "delta_h_relative_to_the_lowest_isomer_listed_kcal_per_mol": 2.7}

### C9H18O4Si (±0.6 kcal/mol)

{"isomer": "C[Si](C)(C)CC(=O)OC(=O)CCCO", "delta_h_relative_to_the_lowest_isomer_listed_kcal_per_mol": 0.0}
{"isomer": "COCCC(=O)OC(=O)C[Si](C)(C)C", "delta_h_relative_to_the_lowest_isomer_listed_kcal_per_mol": 12.9}

### C7H14F3N (±0.5 kcal/mol)

{"isomer": "CC(C)(C)[C@H](N)CC(F)(F)F", "delta_h_relative_to_the_lowest_isomer_listed_kcal_per_mol": 0.0}
{"isomer": "CC(C)(C)C[C@H](N)C(F)(F)F", "delta_h_relative_to_the_lowest_isomer_listed_kcal_per_mol": 0.4}
{"isomer": "CC(C)C[C@H](N)CC(F)(F)F", "delta_h_relative_to_the_lowest_isomer_listed_kcal_per_mol": 1.6}
{"isomer": "C[C@H](CCC(F)(F)F)N(C)C", "delta_h_relative_to_the_lowest_isomer_listed_kcal_per_mol": 13.4}
{"isomer": "C[C@H](CN(C)C)CC(F)(F)F", "delta_h_relative_to_the_lowest_isomer_listed_kcal_per_mol": 13.5}

### C14H21N3O3S2 (±0.3 kcal/mol)

{"isomer": "O=S(=O)(N[C@H]1CN[C@@H]2SCCCC[C@H]12)c1cccc(NO)c1", "delta_h_relative_to_the_lowest_isomer_listed_kcal_per_mol": 0.0}
{"isomer": "O=S(=O)(N[C@H]1CN[C@H]2SCCCC[C@H]21)c1cccc(NO)c1", "delta_h_relative_to_the_lowest_isomer_listed_kcal_per_mol": 1.2}
{"isomer": "O=S(=O)(N[C@H]1CN[C@H]2SCCCC[C@@H]21)c1cccc(NO)c1", "delta_h_relative_to_the_lowest_isomer_listed_kcal_per_mol": 4.7}
{"isomer": "O=S(=O)(N[C@H]1CN[C@@H]2SCCCC[C@@H]12)c1cccc(NO)c1", "delta_h_relative_to_the_lowest_isomer_listed_kcal_per_mol": 5.6}